**Conformers, calculated (gas phase, atoms numbered as in the SMILES, hydrogens last, ±0.1 kcal/mol)**

C[S@@](=O)[C@@H]1O[C@@H]1c1ccccc1

conformer  shape                               relative energy (kcal/mol)
1          C1-S2-C4-O5 150°; O5-C6-C7-C8 175°  0.00
2          C1-S2-C4-O5 24°; O5-C6-C7-C8 -138°  3.30

C[S@@](=O)[C@H]1O[C@H]1c1ccccc1

conformer  shape                               relative energy (kcal/mol)
1          C1-S2-C4-O5 73°; O5-C6-C7-C8 1°     0.00
2          C1-S2-C4-O5 -151°; O5-C6-C7-C8 -3°  3.59

C[S@@](=O)[C@@H]1O[C@H]1c1ccco1

conformer  shape                                relative energy (kcal/mol)
1          C1-S2-C4-O5 -58°; O5-C6-C7-C8 -129°  0.00
2          C1-S2-C4-O5 -58°; O5-C6-C7-C8 11°    1.36
3          C1-S2-C4-O5 160°; O5-C6-C7-C8 -128°  2.60

C[S@@](=O)[C@H]1O[C@H]1c1ccco1

conformer  shape                                relative energy (kcal/mol)
1          C1-S2-C4-O5 72°; O5-C6-C7-C8 7°      0.00
2          C1-S2-C4-O5 81°; O5-C6-C7-C8 107°    0.03
3          C1-S2-C4-O5 -144°; O5-C6-C7-C8 32°   2.95
4          C1-S2-C4-O5 -159°; O5-C6-C7-C8 170°  5.54

C[S@@](=O)[C@@H]1O[C@@H]1c1ccncc1

conformer  shape                              relative energy (kcal/mol)
1          C1-S2-C4-O5 151°; O5-C6-C7-C8 -3°  0.00
2          C1-S2-C4-O5 -67°; O5-C6-C7-C8 4°   1.65
3          C1-S2-C4-O5 20°; O5-C6-C7-C8 42°   3.27

C[S@@](=O)[C@H]1O[C@@H]1c1ccncc1

conformer  shape                                relative energy (kcal/mol)
1          C1-S2-C4-O5 -168°; O5-C6-C7-C8 165°  0.00
2          C1-S2-C4-O5 73°; O5-C6-C7-C8 165°    0.28